Calculated positions (Å), molecules relaxed and distorted. Atoms in the order of the SMILES, hydrogens last

N#C[C@](O)(S)CCF

223.2 kJ/mol higher:
14
positions
N 1.473 2.824 -0.703
C 1.290 1.704 -0.351
C 0.675 0.352 -0.005
O 1.453 -0.204 0.985
S 0.831 -0.873 -1.667
C -0.841 0.478 0.036
C -1.588 -0.963 0.270
F -0.828 -1.432 1.455
H 0.900 -1.151 1.296
H 2.230 -0.506 -1.607
H -0.928 1.038 0.959
H -1.283 0.883 -0.775
H -2.572 -0.856 0.503
H -1.409 -1.517 -0.522

Relaxed:
14
positions
N 1.586 2.757 -0.645
C 1.224 1.685 -0.406
C 0.718 0.333 -0.115
O 1.419 -0.111 1.009
S 1.010 -0.721 -1.593
C -0.796 0.418 0.127
C -1.473 -0.922 0.291
F -0.896 -1.619 1.357
H 0.978 -0.909 1.325
H 2.333 -0.525 -1.593
H -0.940 1.020 1.024
H -1.267 0.937 -0.709
H -2.527 -0.791 0.522
H -1.368 -1.551 -0.591

C#CCCOC(C)=N

Relaxed:
17
positions
C -2.149 -0.280 3.367
C -1.311 -0.015 2.542
C -0.334 0.301 1.506
C -0.991 0.308 0.132
O -0.062 0.719 -0.874
C 0.781 -0.223 -1.341
C 1.672 0.355 -2.396
N 0.756 -1.411 -0.892
H -2.875 -0.517 4.104
H 0.466 -0.438 1.513
H 0.105 1.281 1.697
H -1.792 1.041 0.096
H -1.378 -0.680 -0.108
H 2.246 1.180 -1.978
H 1.067 0.755 -3.209
H 2.349 -0.398 -2.785
H 1.448 -1.975 -1.372

29.2 kJ/mol higher:
17
positions
C -2.149 -0.324 3.389
C -1.296 0.004 2.555
C -0.332 0.327 1.490
C -0.995 0.285 0.142
O -0.093 0.700 -0.871
C 0.749 -0.209 -1.333
C 1.721 0.353 -2.372
N 0.746 -1.420 -0.924
H -2.864 -0.507 4.125
H 0.467 -0.418 1.515
H 0.075 1.268 1.689
H -1.815 1.067 0.108
H -1.386 -0.689 -0.113
H 2.282 1.208 -1.991
H 1.059 0.728 -3.228
H 2.336 -0.415 -2.778
H 1.442 -1.971 -1.358